Calculated deprotonation enthalpy by substituent (gas phase, 298.15 K, ±0.5 kcal/mol)

substituent: molecule; product; deprotonation enthalpy (kcal/mol)
phenyl: NC(C=O)C(=O)OCc1ccccc1; [NH-]C(C=O)C(=O)OCc1ccccc1; 372.4
formyl: NC(C=O)C(=O)OCC=O; [NH-]C(C=O)C(=O)OCC=O; 372.5
methoxycarbonyl: COC(=O)COC(=O)C(N)C=O; COC(=O)COC(=O)C([NH-])C=O; 373.1
ethynyl: C#CCOC(=O)C(N)C=O; C#CCOC(=O)C([NH-])C=O; 373.7
ethyl: CCCOC(=O)C(N)C=O; CCCOC(=O)C([NH-])C=O; 374.3
isopropyl: CC(C)COC(=O)C(N)C=O; CC(C)COC(=O)C([NH-])C=O; 374.5
H: COC(=O)C(N)C=O; COC(=O)C([NH-])C=O; 374.8
amino: NCOC(=O)C(N)C=O; [NH-]C(C=O)C(=O)OCN; 375.0